## Enthalpies of isomers, calculated (gas phase, 298.15 K)

### C10H20BN2O4P (±0.3 kcal/mol)

isomer	relative enthalpy (kcal/mol)
CP(C)[C@]12C[C@H](B(O)O)CC[C@H]1N(C(=O)O)CN2	0.0
CP(C)[C@]12C[C@@H](B(O)O)CC[C@H]1N(C(=O)O)CN2	2.5
CP(C)[C@]12C[C@H](B(O)O)CC[C@@H]1N(C(=O)O)CN2	5.9
CP(C)[C@]12C[C@@H](B(O)O)CC[C@@H]1N(C(=O)O)CN2	6.7

### C11H16O2 (±0.6 kcal/mol)

isomer	relative enthalpy (kcal/mol)
CC(C)(C)COc1cccc(O)c1	0.0
CC(C)(C)c1cccc(OCO)c1	1.5
COc1ccc([C@H](C)CCO)cc1	10.1
C=C(C)[C@H]1C=CCC[C@@H]1C(=O)OC	11.6
COC(C)(Cc1ccccc1)OC	12.0
CC(=O)[C@H]1CCC(=O)[C@@H](C2CC2)C1	14.7
CC(=O)O[C@H]1CCC=C[C@@H]1C1CC1	15.4
COC[C@H]1CC[C@H](c2ccco2)C1	24.3
C#C[C@H]1[C@H](C)CCC[C@@H]1C(=O)OC	24.6
C=C[C@H](OC(=O)CC(=C)C)C(=C)C	29.0
C=C[C@H](C=O)C[C@H](C=C)CC(C)=O	32.2